**Heats of reaction (computed, gas phase, 298.15 K, machine-learned potential, ±0.5 kcal/mol)**

reaction: reaction enthalpy (kcal/mol)
- CCC(=O)C=CO + water (O) -> CCC(O)(O)C=CO: 4.0